Tautomers, calculated (gas phase, 298.15 K, from a machine-learned potential, ±0.5 kcal/mol)

tautomer A: tautomer B; ΔH (A to B) (kcal/mol); ΔG (A to B) (kcal/mol)
CC(C)c1c[nH]ccc1=N: CC(C)c1cnccc1N; -13.7; -13.5